# Computed molecules in contact (isolated molecules, best geometry found, against the relaxed molecules far apart, machine-learned potential, ±0.4 kJ/mol)

pair,binding energy (kJ/mol),closest contact
N#C/C=C/C[SiH3] with ClC(Cl)Cl,20,N···H 2.21 Å
NC(N)=[NH2+] with Nc1ccccc1,94,H···N 1.91 Å